Bond dissociation enthalpy by substituent, computed (isolated molecules, 298.15 K, ±0.02 eV)

substituent,molecule,product,bond dissociation enthalpy (eV)
nitro,CC(=O)Oc1cccc(S(=O)(=O)NC[N+](=O)[O-])c1,CC(=O)Oc1[c]c(S(=O)(=O)NC[N+](=O)[O-])ccc1 + [H],4.936
cyano,CC(=O)Oc1cccc(S(=O)(=O)NCC#N)c1,CC(=O)Oc1[c]c(S(=O)(=O)NCC#N)ccc1 + [H],4.939
vinyl,C=CCNS(=O)(=O)c1cccc(OC(C)=O)c1,C=CCNS(=O)(=O)c1[c]c(OC(C)=O)ccc1 + [H],4.962
cyclopropyl,CC(=O)Oc1cccc(S(=O)(=O)NCC2CC2)c1,CC(=O)Oc1[c]c(S(=O)(=O)NCC2CC2)ccc1 + [H],4.966
H,CNS(=O)(=O)c1cccc(OC(C)=O)c1,CNS(=O)(=O)c1[c]c(OC(C)=O)ccc1 + [H],4.980
ethyl,CCCNS(=O)(=O)c1cccc(OC(C)=O)c1,CCCNS(=O)(=O)c1[c]c(OC(C)=O)ccc1 + [H],4.981
acetyl,CC(=O)CNS(=O)(=O)c1cccc(OC(C)=O)c1,CC(=O)CNS(=O)(=O)c1[c]c(OC(C)=O)ccc1 + [H],4.986
hydroxy,CC(=O)Oc1cccc(S(=O)(=O)NCO)c1,CC(=O)Oc1[c]c(S(=O)(=O)NCO)ccc1 + [H],4.989
carboxy,CC(=O)Oc1cccc(S(=O)(=O)NCC(=O)O)c1,CC(=O)Oc1[c]c(S(=O)(=O)NCC(=O)O)ccc1 + [H],5.021
ethynyl,C#CCNS(=O)(=O)c1cccc(OC(C)=O)c1,C#CCNS(=O)(=O)c1[c]c(OC(C)=O)ccc1 + [H],5.035
bromo,CC(=O)Oc1cccc(S(=O)(=O)NCBr)c1,CC(=O)Oc1[c]c(S(=O)(=O)NCBr)ccc1 + [H],5.040
chloro,CC(=O)Oc1cccc(S(=O)(=O)NCCl)c1,CC(=O)Oc1[c]c(S(=O)(=O)NCCl)ccc1 + [H],5.042

substituent,molecule,product,bond dissociation enthalpy (eV)
tert-butyl,CC(C)PCC(C)(C)C,CC(C)[P]CC(C)(C)C + [H],3.494
H,CPC(C)C,C[P]C(C)C + [H],3.509
phenyl,CC(C)PCc1ccccc1,CC(C)[P]Cc1ccccc1 + [H],3.532
ethynyl,C#CCPC(C)C,C#CC[P]C(C)C + [H],3.539
vinyl,C=CCPC(C)C,C=CC[P]C(C)C + [H],3.543
methoxy,COCPC(C)C,COC[P]C(C)C + [H],3.570
trifluoromethoxy,CC(C)PCOC(F)(F)F,CC(C)[P]COC(F)(F)F + [H],3.586
fluoro,CC(C)PCF,CC(C)[P]CF + [H],3.589

substituent,molecule,product,bond dissociation enthalpy (eV)
dimethylphosphino,CP(C)c1cccc([Si](C)(C)C)c1,CP(C)c1c[c]cc([Si](C)(C)C)c1 + [H],4.844
silyl,C[Si](C)(C)c1cccc([SiH3])c1,C[Si](C)(C)c1c[c]cc([SiH3])c1 + [H],4.855
vinyl,C=Cc1cccc([Si](C)(C)C)c1,C=Cc1c[c]cc([Si](C)(C)C)c1 + [H],4.860
H,C[Si](C)(C)c1ccccc1,C[Si](C)(C)c1c[c]ccc1 + [H],4.861
4-chlorophenyl,C[Si](C)(C)c1cccc(-c2ccc(Cl)cc2)c1,C[Si](C)(C)c1c[c]cc(-c2ccc(Cl)cc2)c1 + [H],4.864
bromo,C[Si](C)(C)c1cccc(Br)c1,C[Si](C)(C)c1c[c]cc(Br)c1 + [H],4.866
chloromethyl,C[Si](C)(C)c1cccc(CCl)c1,C[Si](C)(C)c1c[c]cc(CCl)c1 + [H],4.871
ethynyl,C#Cc1cccc([Si](C)(C)C)c1,C#Cc1c[c]cc([Si](C)(C)C)c1 + [H],4.872
methoxycarbonyl,COC(=O)c1cccc([Si](C)(C)C)c1,COC(=O)c1c[c]cc([Si](C)(C)C)c1 + [H],4.874
carboxy,C[Si](C)(C)c1cccc(C(=O)O)c1,C[Si](C)(C)c1c[c]cc(C(=O)O)c1 + [H],4.879